Relaxed molecules, computed positions (Å). Atoms in the order of the SMILES, hydrogens last

atom x y z
C1 0.001 3.345 1.658
C2 0.456 2.039 1.193
C3 0.847 0.959 0.825
C4 1.299 -0.344 0.345
C5 0.512 -0.784 -0.907
C6 1.098 -2.011 -1.454
N7 1.565 -2.974 -1.890
C8 -0.952 -0.967 -0.578
C9 -1.761 -2.064 -1.101
O10 -1.262 -2.083 0.245
H11 0.592 4.141 1.210
H12 -1.042 3.507 1.392
H13 0.091 3.420 2.740
H14 2.361 -0.304 0.105
H15 1.167 -1.103 1.117
H16 0.601 -0.007 -1.669
H17 -1.443 -0.045 -0.287
H18 -2.830 -1.932 -1.184
H19 -1.307 -2.793 -1.759

Bonds of each atom but hydrogen, with their lengths:
C1: C2 1.459, H11 1.088, H12 1.089, H13 1.088
C2: C1 1.459, C3 1.206
C3: C2 1.206, C4 1.460
C4: C3 1.460, C5 1.543, H14 1.090, H15 1.091
C5: C4 1.543, C6 1.466, C8 1.512, H16 1.092
C6: C5 1.466, N7 1.156
N7: C6 1.156
C8: C5 1.512, C9 1.460, O10 1.421, H17 1.084
C9: C8 1.460, O10 1.436, H18 1.080, H19 1.082
O10: C8 1.421, C9 1.436

Triple bonds: C2#C3, C6#N7

SMILES: CC#CC[C@@H](C#N)[C@H]1CO1

atom x y z
O1 0.028 -2.981 0.158
C2 0.572 -2.125 -0.486
O3 0.584 -2.113 -1.833
C4 1.279 -0.923 0.088
C5 0.305 0.219 0.234
C6 -0.718 0.166 1.178
C7 -1.599 1.234 1.271
N8 -1.532 2.326 0.503
C9 -0.552 2.364 -0.399
C10 0.380 1.346 -0.573
H11 0.071 -2.881 -2.117
H12 1.670 -1.211 1.061
H13 2.100 -0.635 -0.564
H14 -0.830 -0.694 1.823
H15 -2.401 1.215 1.999
H16 -0.506 3.253 -1.016
H17 1.150 1.438 -1.327

Bonds of each atom but hydrogen, with their lengths:
O1: C2 1.201
C2: O1 1.201, O3 1.347, C4 1.508
O3: C2 1.347, H11 0.966
C4: C2 1.508, C5 1.508, H12 1.087, H13 1.087
C5: C4 1.508, C6 1.393, C10 1.388
C6: C5 1.393, C7 1.388, H14 1.081
C7: C6 1.388, N8 1.337, H15 1.083
N8: C7 1.337, C9 1.332
C9: N8 1.332, C10 1.391, H16 1.083
C10: C5 1.388, C9 1.391, H17 1.082

Double bond: O1=C2
Aromatic bonds: C5:C6, C5:C10, C6:C7, C7:N8, N8:C9, C9:C10

SMILES: O=C(O)Cc1ccncc1

atom x y z
C1 -1.962 2.185 0.263
C2 -1.610 1.506 -1.024
O3 -1.848 1.962 -2.121
C4 -0.916 0.176 -0.951
N5 -0.659 -0.352 0.175
C6 -0.059 -1.626 0.202
O7 -0.621 -2.618 -0.182
C8 1.300 -1.667 0.873
C9 2.322 -0.779 0.207
F10 3.545 -1.041 0.670
F11 2.086 0.520 0.415
F12 2.340 -0.971 -1.118
H13 -2.479 3.114 0.048
H14 -1.057 2.377 0.837
H15 -2.588 1.530 0.869
H16 -0.660 -0.277 -1.909
H17 1.206 -1.349 1.909
H18 1.660 -2.691 0.835

Bonds of each atom but hydrogen, with their lengths:
C1: C2 1.497, H13 1.085, H14 1.089, H15 1.090
C2: C1 1.497, O3 1.212, C4 1.502
O3: C2 1.212
C4: C2 1.502, N5 1.270, H16 1.090
N5: C4 1.270, C6 1.408
C6: N5 1.408, O7 1.203, C8 1.516
O7: C6 1.203
C8: C6 1.516, C9 1.509, H17 1.088, H18 1.086
C9: C8 1.509, F10 1.334, F11 1.337, F12 1.339
F10: C9 1.334
F11: C9 1.337
F12: C9 1.339

Double bonds: C2=O3, C4=N5, C6=O7

SMILES: CC(=O)/C=N/C(=O)CC(F)(F)F

atom x y z
C1 0.785 1.673 1.368
C2 0.323 0.960 0.129
O3 -0.344 1.479 -0.730
C4 0.756 -0.494 0.022
O5 0.235 -1.115 -1.138
C6 -1.071 -1.368 -1.062
O7 -1.762 -1.231 -0.089
O8 -1.476 -1.835 -2.244
H9 1.851 1.515 1.533
H10 0.574 2.734 1.281
H11 0.257 1.267 2.232
H12 0.452 -1.029 0.921
H13 1.839 -0.542 -0.073
H14 -2.418 -2.011 -2.149

Bonds of each atom but hydrogen, with their lengths:
C1: C2 1.502, H9 1.090, H10 1.085, H11 1.091
C2: C1 1.502, O3 1.205, C4 1.521
O3: C2 1.205
C4: C2 1.521, O5 1.415, H12 1.089, H13 1.088
O5: C4 1.415, C6 1.332
C6: O5 1.332, O7 1.201, O8 1.334
O7: C6 1.201
O8: C6 1.334, H14 0.963

Double bonds: C2=O3, C6=O7

SMILES: CC(=O)COC(=O)O